Enthalpies of isomers (calculated, gas phase, 298.15 K)

C13H22OS2 (±0.3 kcal/mol):

isomer	relative enthalpy (kcal/mol)
CC(C)(C)[C@@H]1CS[C@@H]2[C@@H]1OC[C@H]1CCS[C@@H]12	16.6
CC(C)(C)[C@@H]1CS[C@@H]2[C@@H]1OC[C@@H]1CCS[C@H]12	6.8
CC(C)(C)[C@@H]1CS[C@@H]2[C@H]1OC[C@H]1CCS[C@H]12	1.6
CC(C)(C)[C@@H]1CS[C@H]2[C@@H]1OC[C@@H]1CCS[C@@H]12	0.0

C10H20Si (±0.5 kcal/mol):

isomer	relative enthalpy (kcal/mol)
CC(C)[C@@H]1C=C([Si](C)(C)C)C1	21.3
CCC1=CCC[C@@H]1[Si](C)(C)C	0.0

C11H15NO2 (±0.6 kcal/mol):

isomer	relative enthalpy (kcal/mol)
CC(C)(Cc1ccccc1)C[N+](=O)[O-]	59.2
COCC(=N)OCCc1ccccc1	25.6
Cc1cccc(C(=O)OCN(C)C)c1	4.9
NCCC(=O)OCCc1ccccc1	0.0